## Conformers of C=C[C@@H]1CCC[C@H](N)N1 (computed, isolated molecules, atoms numbered as in the SMILES, hydrogens last, from a machine-learned potential, ±0.4 kJ/mol)

conformer  shape                                                                           energy above the lowest (kJ/mol)
1          C1-C2-C3-C4 -117°; C6-C7-N8-H21 63°; C2 on C3 equatorial; N8 on C7 equatorial   0.00
2          C1-C2-C3-C4 112°; C6-C7-N8-H21 -69°; C2 on C3 equatorial; N8 on C7 equatorial   1.11
3          C1-C2-C3-C4 112°; C6-C7-N8-H21 63°; C2 on C3 equatorial; N8 on C7 equatorial    1.32
4          C1-C2-C3-C4 132°; C6-C7-N8-H21 -172°; C2 on C3 equatorial; N8 on C7 equatorial  5.09
5          C1-C2-C3-C4 -5°; C6-C7-N8-H21 174°; C2 on C3 equatorial; N8 on C7 equatorial    6.96